Computed conformers (isolated molecules, atoms numbered as in the SMILES, hydrogens last, ±0.1 kcal/mol):

NC[C@H]1COC(=O)[C@@H]1S

conformer	shape	energy above the lowest (kcal/mol)
1	H10-N1-C2-C3 71°; N1-C2-C3-C4 59°; C6-C8-S9-H18 32°	0.00
2	H10-N1-C2-C3 158°; N1-C2-C3-C4 -64°; C6-C8-S9-H18 35°	0.18
3	H10-N1-C2-C3 60°; N1-C2-C3-C4 179°; C6-C8-S9-H18 36°	0.69
4	H10-N1-C2-C3 -65°; N1-C2-C3-C4 68°; C6-C8-S9-H18 51°	0.99
5	H10-N1-C2-C3 167°; N1-C2-C3-C4 63°; C6-C8-S9-H18 37°	1.01

Nc1ccc([C@H]2C(=O)OC[C@@H]2C2CCC2)cc1

conformer	shape	energy above the lowest (kcal/mol)
1	H18-N1-C2-C3 27°; C4-C5-C6-C7 -50°; C10-C11-C12-C13 68°	0.00
2	H18-N1-C2-C3 -27°; C4-C5-C6-C7 -49°; C10-C11-C12-C13 171°	0.23
3	H18-N1-C2-C3 26°; C4-C5-C6-C7 -22°; C10-C11-C12-C13 176°	0.72
4	H18-N1-C2-C3 -156°; C4-C5-C6-C7 139°; C10-C11-C12-C13 -59°	0.76
5	H18-N1-C2-C3 -157°; C4-C5-C6-C7 -61°; C10-C11-C12-C13 -175°	1.60

Nc1ccc([C@H]2C(=O)OC[C@H]2CCO)cc1

conformer	shape	energy above the lowest (kcal/mol)
1	H17-N1-C2-C3 26°; C4-C5-C6-C7 -34°; C10-C11-C12-C13 -71°; C11-C12-C13-O14 64°; C12-C13-O14-H29 177°	0.00
2	H17-N1-C2-C3 -157°; C4-C5-C6-C7 171°; C10-C11-C12-C13 55°; C11-C12-C13-O14 -71°; C12-C13-O14-H29 87°	0.28
3	H17-N1-C2-C3 -27°; C4-C5-C6-C7 149°; C10-C11-C12-C13 -67°; C11-C12-C13-O14 65°; C12-C13-O14-H29 71°	0.31
4	H17-N1-C2-C3 -27°; C4-C5-C6-C7 157°; C10-C11-C12-C13 -69°; C11-C12-C13-O14 -57°; C12-C13-O14-H29 -176°	0.40
5	H17-N1-C2-C3 -27°; C4-C5-C6-C7 157°; C10-C11-C12-C13 -85°; C11-C12-C13-O14 61°; C12-C13-O14-H29 178°	0.43

Nc1ccc([C@H]2C(=O)OC[C@H]2[SiH3])cc1

conformer	shape	energy above the lowest (kcal/mol)
1	H15-N1-C2-C3 -26°; C4-C5-C6-C7 152°	0.00
2	H15-N1-C2-C3 156°; C4-C5-C6-C7 -25°	1.05

Nc1ccc([C@H]2C(=O)OC[C@@H]2[SiH3])cc1

conformer	shape	energy above the lowest (kcal/mol)
1	H15-N1-C2-C3 -27°; C4-C5-C6-C7 133°	0.00
2	H15-N1-C2-C3 -156°; C4-C5-C6-C7 -41°	0.19
3	H15-N1-C2-C3 -27°; C4-C5-C6-C7 75°	0.97
4	H15-N1-C2-C3 -156°; C4-C5-C6-C7 169°	1.91

Nc1ccc([C@H]2C(=O)OC[C@H]2c2cccs2)cc1

conformer	shape	energy above the lowest (kcal/mol)
1	H19-N1-C2-C3 26°; C4-C5-C6-C7 -24°; C10-C11-C12-C13 42°	0.00
2	H19-N1-C2-C3 -157°; C4-C5-C6-C7 158°; C10-C11-C12-C13 40°	0.00
3	H19-N1-C2-C3 -25°; C4-C5-C6-C7 -26°; C10-C11-C12-C13 -145°	0.10
4	H19-N1-C2-C3 -27°; C4-C5-C6-C7 152°; C10-C11-C12-C13 -151°	0.42